Conformers (calculated, isolated molecules, atoms numbered as in the SMILES, hydrogens last, from a machine-learned potential, ±0.1 kcal/mol)

**CSC[C@@H](C)OC(=O)CN(C)C**

conformer  shape                                                                                     relative energy (kcal/mol)
1          C1-S2-C3-C4 79°; S2-C3-C4-C5 75°; C3-C4-O6-C7 81°; C4-O6-C7-O8 1°; O6-C7-C9-N10 177°      0.00
2          C1-S2-C3-C4 79°; S2-C3-C4-C5 75°; C3-C4-O6-C7 80°; C4-O6-C7-O8 2°; O6-C7-C9-N10 -180°     0.53
3          C1-S2-C3-C4 -67°; S2-C3-C4-C5 -176°; C3-C4-O6-C7 106°; C4-O6-C7-O8 6°; O6-C7-C9-N10 -88°  0.92
4          C1-S2-C3-C4 78°; S2-C3-C4-C5 74°; C3-C4-O6-C7 82°; C4-O6-C7-O8 -1°; O6-C7-C9-N10 -63°     1.19
5          C1-S2-C3-C4 -72°; S2-C3-C4-C5 176°; C3-C4-O6-C7 148°; C4-O6-C7-O8 4°; O6-C7-C9-N10 -177°  1.46

**c1c[nH]c(CN[C@@H]2CCCCc3occc3C2)c1**

conformer  shape                                                   relative energy (kcal/mol)
1          N3-C4-C5-N6 41°; C4-C5-N6-C7 68°; C5-N6-C7-C8 -169°     0.00
2          N3-C4-C5-N6 -38°; C4-C5-N6-C7 -103°; C5-N6-C7-C8 -170°  0.41
3          N3-C4-C5-N6 -39°; C4-C5-N6-C7 175°; C5-N6-C7-C8 -171°   0.45
4          N3-C4-C5-N6 -34°; C4-C5-N6-C7 -91°; C5-N6-C7-C8 -167°   0.93
5          N3-C4-C5-N6 42°; C4-C5-N6-C7 69°; C5-N6-C7-C8 -171°     1.02

**COC(=O)CC(=O)c1cccc(OC)c1**

conformer  shape                                                                                         relative energy (kcal/mol)
1          C1-O2-C3-O4 1°; O2-C3-C5-C6 46°; C3-C5-C6-O7 -119°; C5-C6-C8-C9 7°; C11-C12-O13-C14 -180°     0.00
2          C1-O2-C3-O4 -1°; O2-C3-C5-C6 -53°; C3-C5-C6-O7 121°; C5-C6-C8-C9 173°; C11-C12-O13-C14 -179°  0.13
3          C1-O2-C3-O4 1°; O2-C3-C5-C6 61°; C3-C5-C6-O7 -117°; C5-C6-C8-C9 -177°; C11-C12-O13-C14 179°   0.16
4          C1-O2-C3-O4 4°; O2-C3-C5-C6 83°; C3-C5-C6-O7 0°; C5-C6-C8-C9 -1°; C11-C12-O13-C14 180°        0.29

**CC(C)n1nccc1CCc1ncc2nc[nH]c2c1NCCl**

conformer  shape                                                                                               relative energy (kcal/mol)
1          C1-C2-N4-N5 -84°; C7-C8-C9-C10 -83°; C8-C9-C10-C11 -66°; C9-C10-C11-N12 -85°; C18-C19-N20-C21 -26°  0.00
2          C1-C2-N4-N5 -50°; C7-C8-C9-C10 87°; C8-C9-C10-C11 72°; C9-C10-C11-N12 70°; C18-C19-N20-C21 -81°     1.28
3          C1-C2-N4-N5 111°; C7-C8-C9-C10 65°; C8-C9-C10-C11 73°; C9-C10-C11-N12 85°; C18-C19-N20-C21 25°      3.58
4          C1-C2-N4-N5 -39°; C7-C8-C9-C10 83°; C8-C9-C10-C11 65°; C9-C10-C11-N12 84°; C18-C19-N20-C21 -23°     7.83

**CC(=O)/C(Cc1ccc([N+](=O)[O-])cc1)=N/O**

conformer  shape                                                                                            relative energy (kcal/mol)
1          C1-C2-C4-C5 180°; C2-C4-C5-C6 -89°; C4-C5-C6-C7 -91°; C8-C9-N10-O11 -1°; C4-N15-O16-H26 178°     0.00
2          C1-C2-C4-C5 -179°; C2-C4-C5-C6 91°; C4-C5-C6-C7 -82°; C8-C9-N10-O11 -178°; C4-N15-O16-H26 -179°  0.00
3          C1-C2-C4-C5 177°; C2-C4-C5-C6 -88°; C4-C5-C6-C7 87°; C8-C9-N10-O11 -178°; C4-N15-O16-H26 179°    0.00

**CC(=O)/C(Cc1ccc([N+](=O)[O-])cc1)=N\O**

conformer  shape                                                                                           relative energy (kcal/mol)
1          C1-C2-C4-C5 -149°; C2-C4-C5-C6 68°; C4-C5-C6-C7 -100°; C8-C9-N10-O11 180°; C4-N15-O16-H26 179°  0.00
2          C1-C2-C4-C5 -151°; C2-C4-C5-C6 69°; C4-C5-C6-C7 79°; C8-C9-N10-O11 0°; C4-N15-O16-H26 179°      0.00
3          C1-C2-C4-C5 120°; C2-C4-C5-C6 -64°; C4-C5-C6-C7 -79°; C8-C9-N10-O11 179°; C4-N15-O16-H26 -178°  0.38
4          C1-C2-C4-C5 154°; C2-C4-C5-C6 179°; C4-C5-C6-C7 -93°; C8-C9-N10-O11 1°; C4-N15-O16-H26 -179°    1.94